Conformers, computed (isolated molecules, atoms numbered as in the SMILES, hydrogens last, machine-learned potential, ±0.1 kcal/mol):

**Nc1ncccc1B(O)O**

conformer	shape	ΔE (kcal/mol)
1	H11-N1-C2-N3 127°; C6-C7-B8-O9 160°; C7-B8-O9-H16 -2°; C7-B8-O10-H17 177°	0.00
2	H11-N1-C2-N3 168°; C6-C7-B8-O9 3°; C7-B8-O9-H16 1°; C7-B8-O10-H17 180°; hydrogen bond N1-H···O10 2.00 Å	0.13
3	H11-N1-C2-N3 164°; C6-C7-B8-O9 4°; C7-B8-O9-H16 -179°; C7-B8-O10-H17 -180°; hydrogen bond N1-H···O10 2.05 Å	2.28

**C#CC/N=C(\CC#N)OC**

conformer	shape	ΔE (kcal/mol)
1	C2-C3-N4-C5 -74°; N4-C5-C6-C7 -75°; N4-C5-O9-C10 1°	0.00
2	C2-C3-N4-C5 62°; N4-C5-C6-C7 -109°; N4-C5-O9-C10 3°	0.69
3	C2-C3-N4-C5 170°; N4-C5-C6-C7 138°; N4-C5-O9-C10 -1°	2.96

**CN(C)/C=C/C=C/C=O**

conformer	shape	ΔE (kcal/mol)
1	C1-N2-C4-C5 8°; C4-C5-C6-C7 180°; C6-C7-C8-O9 -180°	0.00
2	C1-N2-C4-C5 8°; C4-C5-C6-C7 -180°; C6-C7-C8-O9 0°	1.72
3	C1-N2-C4-C5 -155°; C4-C5-C6-C7 16°; C6-C7-C8-O9 179°	2.81
4	C1-N2-C4-C5 -154°; C4-C5-C6-C7 19°; C6-C7-C8-O9 2°	5.05

**CN(C)/C=C\C=C/C=O**

conformer	shape	ΔE (kcal/mol)
1	C1-N2-C4-C5 -158°; C4-C5-C6-C7 -176°; C6-C7-C8-O9 -179°	0.00
2	C1-N2-C4-C5 160°; C4-C5-C6-C7 179°; C6-C7-C8-O9 0°	0.02
3	C1-N2-C4-C5 -12°; C4-C5-C6-C7 -43°; C6-C7-C8-O9 177°	2.08